Computed conformers (isolated molecules, atoms numbered as in the SMILES, hydrogens last, from a machine-learned potential, ±0.1 kcal/mol):

O[C@H]1C=C[C@H](Cl)C=C1

| conformer | shape | energy above the lowest (kcal/mol) |
| --- | --- | --- |
| 1 | H9-O1-C2-C3 -63° | 0.00 |
| 2 | H9-O1-C2-C3 167° | 1.74 |

15
O[C@H]1C=C[C@H](Cl)C=C1 conformer 1, 0.00 kcal/mol
O -1.0792 2.2364 -0.3929
C -1.0858 0.8420 -0.0805
C -0.5785 0.0357 -1.2339
C 0.4046 -0.8593 -1.1349
C 1.0990 -1.1527 0.1485
Cl 0.8456 -2.9033 0.5658
C 0.6472 -0.3151 1.2928
C -0.3371 0.5778 1.1874
H -0.1642 2.4907 -0.5390
H -2.1430 0.6152 0.0756
H -1.0494 0.2263 -2.1895
H 0.7332 -1.4181 -2.0008
H 2.1783 -1.0818 0.0245
H 1.1566 -0.4681 2.2346
H -0.6273 1.1744 2.0424

15
O[C@H]1C=C[C@H](Cl)C=C1 conformer 2, 1.74 kcal/mol
O 1.1257 -1.9974 0.8569
C 0.1620 -1.2915 0.0705
C -0.7168 -0.5538 1.0250
C -0.9662 0.7513 0.9393
C -0.3648 1.6204 -0.1081
Cl -1.6976 2.3504 -1.1073
C 0.5835 0.9171 -1.0133
C 0.8217 -0.3904 -0.9265
H 1.5717 -2.6307 0.2907
H -0.4550 -2.0213 -0.4694
H -1.1568 -1.1451 1.8167
H -1.6264 1.2337 1.6471
H 0.1107 2.4891 0.3437
H 1.0801 1.5220 -1.7600
H 1.5280 -0.8538 -1.6053

O[C@H]1C=C[C@@H](Oc2ccccc2)C=C1

| conformer | shape | energy above the lowest (kcal/mol) |
| --- | --- | --- |
| 1 | H15-O1-C2-C3 -63°; C4-C5-O6-C7 -77°; C5-O6-C7-C8 -1° | 0.00 |
| 2 | H15-O1-C2-C3 -64°; C4-C5-O6-C7 58°; C5-O6-C7-C8 87° | 0.89 |
| 3 | H15-O1-C2-C3 -62°; C4-C5-O6-C7 71°; C5-O6-C7-C8 98° | 0.93 |
| 4 | H15-O1-C2-C3 -62°; C4-C5-O6-C7 65°; C5-O6-C7-C8 180° | 1.46 |

O[C@H]1C=C[C@@H](c2cccs2)C=C1

| conformer | shape | energy above the lowest (kcal/mol) |
| --- | --- | --- |
| 1 | H13-O1-C2-C3 -63°; C4-C5-C6-C7 -116° | 0.00 |
| 2 | H13-O1-C2-C3 -61°; C4-C5-C6-C7 81° | 0.70 |
| 3 | H13-O1-C2-C3 -63°; C4-C5-C6-C7 66° | 0.80 |